Electron affinities of radicals, calculated (isolated molecules, 298.15 K, from a machine-learned potential, ±2 kJ/mol)

radical: anion | electron affinity (kJ/mol)
CC#C[N]C(N)=S: CC#C[N-]C(N)=S | 273.5
CC#CNC([NH])=S: CC#CNC([NH-])=S | 287.9
[CH2]C(=O)CNC(=S)NC(C)(C)C: [CH2-]C(=O)CNC(=S)NC(C)(C)C | 272.8
CC(=O)[CH]NC(=S)NC(C)(C)C: CC(=O)[CH-]NC(=S)NC(C)(C)C | 200.9
CC(=O)C[N]C(=S)NC(C)(C)C: CC(=O)C[N-]C(=S)NC(C)(C)C | 309.9
CC(=O)CNC(=S)[N]C(C)(C)C: CC(=O)CNC(=S)[N-]C(C)(C)C | 299.3
[CH2]C(=O)CNC(=S)NCN: [CH2-]C(=O)CNC(=S)NCN | 229.4
CC(=O)[CH]NC(=S)NCN: CC(=O)[CH-]NC(=S)NCN | 236.6
CC(=O)C[N]C(=S)NCN: CC(=O)C[N-]C(=S)NCN | 303.2
CC(=O)CNC(=S)[N]CN: CC(=O)CNC(=S)[N-]CN | 304.4
[CH2]C(=O)NC(=S)NOC(F)(F)F: [CH2-]C(=O)NC(=S)NOC(F)(F)F | 293.5
CC(=O)[N]C(=S)NOC(F)(F)F: CC(=O)[N-]C(=S)NOC(F)(F)F | 329.7
CC(=O)NC(=S)[N]OC(F)(F)F: CC(=O)NC(=S)[N-]OC(F)(F)F | 347.8
[CH2]C(=O)NC(=S)Nc1ccc(C(F)(F)F)cc1: [CH2-]C(=O)NC(=S)Nc1ccc(C(F)(F)F)cc1 | 295.7
CC(=O)[N]C(=S)Nc1ccc(C(F)(F)F)cc1: CC(=O)[N-]C(=S)Nc1ccc(C(F)(F)F)cc1 | 318.2
CC(=O)NC(=S)[N]c1ccc(C(F)(F)F)cc1: CC(=O)NC(=S)[N-]c1ccc(C(F)(F)F)cc1 | 357.6
[CH2]C(=O)NC(=S)Nc1cccs1: [CH2-]C(=O)NC(=S)Nc1cccs1 | 278.8
CC(=O)[N]C(=S)Nc1cccs1: CC(=O)[N-]C(=S)Nc1cccs1 | 308.1
CC(=O)NC(=S)[N]c1cccs1: CC(=O)NC(=S)[N-]c1cccs1 | 312.2